Tautomers, computed (gas phase, 298.15 K, machine-learned potential, ±3 kJ/mol):

tautomer A: tautomer B, ΔH (A to B) (kJ/mol), ΔG (A to B) (kJ/mol)
- CS(=O)(=O)C1COC(O)=C1CC(=O)O: CS(=O)(=O)C1COC(=O)C1CC(=O)O, -81.7, -81.6
- CS(=O)(=O)C1COC(=O)C1C=C(O)O: CS(=O)(=O)C1COC(=O)C1CC(=O)O, -101.8, -105.4
- CS(=O)(=O)C1COC(O)=C1C=C(O)O: CS(=O)(=O)C1COC(=O)C1CC(=O)O, -159.9, -161.5